## Computed acidities of NC(=O)c1nc(F)n[nH]1 (isolated molecules, 298.15 K, ±2 kJ/mol)

{"ion_formed": "[NH-]C(=O)c1nc(F)n[nH]1", "atom": "N", "deprotonation_enthalpy_kj_per_mol": 1443.2}